Computed reaction energies (gas phase, 298.15 K, machine-learned potential, ±0.03 eV):

reaction: heat of reaction (eV); Gibbs energy of reaction (eV)
CC(C)CCC(C)S + methane, C = propane, CCC + CCCC(C)S: 0.171; 0.068
CC(C)CCC(C)S + chlorine, ClCl = CC(S)CC(Cl)C(C)C + hydrogen chloride, Cl: -1.413; -1.382
CC(=O)CC(N)COC(C)=O + hydrogen, [H][H] = CC(=O)OCC(N)CC(C)O: -0.606; -0.132
CC(=O)CC(N)COC(C)=O + methane, C = CC(=O)CC(C)N + methyl acetate, COC(C)=O: 0.227; 0.124
SC1COC(c2ccccc2)C1 + chlorine, ClCl = SC1COC(c2cccc(Cl)c2)C1 + hydrogen chloride, Cl: -1.282; -1.252
SC1COC(c2ccccc2)C1 + nitric acid, O[N+](=O)[O-] = O=[N+]([O-])c1ccccc1C1CC(S)CO1 + water, O: -1.242; -1.163
FC(F)(F)C1CCCC(C2CC2)C1 + hydrogen, [H][H] = CCCC1CCCC(C(F)(F)F)C1: -1.529; -1.198
FC(F)(F)C1CCCC(C2CC2)C1 + methane, C = CC1CCCC(C2CC2)C1 + fluoroform, FC(F)F: 0.433; 0.355
C=CC=NC[N+](=O)[O-] + water, O = O=[N+]([O-])CN=CCCO: -0.369; 0.124
C=CC=NC[N+](=O)[O-] + methane, C = ethylene, C=C + CC=NC[N+](=O)[O-]: 0.298; 0.240
Cc1ncccc1S(C)(=O)=O + nitric acid, O[N+](=O)[O-] = Cc1nc([N+](=O)[O-])ccc1S(C)(=O)=O + water, O: -1.171; -1.114
Cc1ncccc1S(C)(=O)=O + chlorine, ClCl = Cc1nc(Cl)ccc1S(C)(=O)=O + hydrogen chloride, Cl: -1.319; -1.299
OCc1ccncc1 + methane, C = methanol, CO + Cc1ccncc1: 0.174; 0.072
OCc1ccncc1 + nitric acid, O[N+](=O)[O-] = O=[N+]([O-])c1cnccc1CO + water, O: -1.201; -1.106
CC(C)(C)c1cccc(Cc2cccs2)c1 + chlorine, ClCl = CC(C)(C)c1cc(Cl)cc(Cc2cccs2)c1 + hydrogen chloride, Cl: -1.296; -1.266
CC(C)(C)c1cccc(Cc2cccs2)c1 + nitric acid, O[N+](=O)[O-] = CC(C)(C)c1cccc(Cc2cccs2)c1[N+](=O)[O-] + water, O: -1.026; -0.930